Computed acidities (gas phase, 298.15 K, ±0.6 kcal/mol):

O=C(C=CO)Cc1cccs1:

| ion formed | atom | deprotonation enthalpy (kcal/mol) |
| --- | --- | --- |
| O=C(C=C[O-])Cc1cccs1 | O | 336.2 |
| O=C(C=CO)[CH-]c1cccs1 | C | 343.4 |

C#Cc1ccc2c(C#N)c[nH]c2c1:

| ion formed | atom | deprotonation enthalpy (kcal/mol) |
| --- | --- | --- |
| C#Cc1ccc2c(C#N)c[n-]c2c1 | N | 327.3 |
| [C-]#Cc1ccc2c(C#N)c[nH]c2c1 | C | 365.9 |

CC(C)(C)CNC(=O)C(N)c1cccs1:

| ion formed | atom | deprotonation enthalpy (kcal/mol) |
| --- | --- | --- |
| CC(C)(C)C[N-]C(=O)C(N)c1cccs1 | N | 350.7 |
| CC(C)(C)CNC(=O)[C-](N)c1cccs1 | C | 357.7 |
| CC(C)(C)CNC(=O)C([NH-])c1cccs1 | N | 370.3 |

CS(=O)(=O)CC(N)=S:

| ion formed | atom | deprotonation enthalpy (kcal/mol) |
| --- | --- | --- |
| CS(=O)(=O)[CH-]C(N)=S | C | 333.3 |
| CS(=O)(=O)CC([NH-])=S | N | 334.9 |
| [CH2-]S(=O)(=O)CC(N)=S | C | 354.3 |

O=C(Cc1ccccc1)C(O)[N+](=O)[O-]:

| ion formed | atom | deprotonation enthalpy (kcal/mol) |
| --- | --- | --- |
| O=C([CH-]c1ccccc1)C(O)[N+](=O)[O-] | C | 327.0 |
| O=C(Cc1ccccc1)[C-](O)[N+](=O)[O-] | C | 329.7 |

COc1ccc(CC(=O)C(=O)CC(N)=O)cc1:

| ion formed | atom | deprotonation enthalpy (kcal/mol) |
| --- | --- | --- |
| COc1ccc([CH-]C(=O)C(=O)CC(N)=O)cc1 | C | 326.7 |
| COc1ccc(CC(=O)C(=O)[CH-]C(N)=O)cc1 | C | 336.9 |
| COc1ccc(CC(=O)C(=O)CC([NH-])=O)cc1 | N | 343.2 |

Nc1ccc(COC(=S)CC(F)F)cc1:

| ion formed | atom | deprotonation enthalpy (kcal/mol) |
| --- | --- | --- |
| [NH-]c1ccc(COC(=S)CC(F)F)cc1 | N | 354.9 |

NCc1nc(C(=O)O)co1:

| ion formed | atom | deprotonation enthalpy (kcal/mol) |
| --- | --- | --- |
| NCc1nc(C(=O)[O-])co1 | O | 339.3 |
| [NH-]Cc1nc(C(=O)O)co1 | N | 377.3 |

CNc1ccnc2ncnnc12:

| ion formed | atom | deprotonation enthalpy (kcal/mol) |
| --- | --- | --- |
| C[N-]c1ccnc2ncnnc12 | N | 343.1 |

CS(=O)(=O)c1cccc(NC(=O)CC#N)c1:

| ion formed | atom | deprotonation enthalpy (kcal/mol) |
| --- | --- | --- |
| CS(=O)(=O)c1cccc([N-]C(=O)CC#N)c1 | N | 328.0 |
| CS(=O)(=O)c1cccc(NC(=O)[CH-]C#N)c1 | C | 329.6 |
| [CH2-]S(=O)(=O)c1cccc(NC(=O)CC#N)c1 | C | 358.5 |